Distorted molecules: computed positions (Å) and forces (meV/Å, ±9); atoms in the order of the SMILES, hydrogens last

CC(C)/C=C\[C@@H]1C[C@@H]1C=O

Energy above the relaxed shape: 535 meV

atom x y z Fx Fy Fz
C1 -2.414 -0.088 0.135 -3 11 1
C2 -1.089 -0.496 0.777 -192 158 188
C3 -1.339 -1.299 2.053 10 -49 -3
C4 -0.266 0.717 1.091 -1536 2392 2028
C5 0.981 0.955 0.676 -83 264 191
C6 1.789 0.022 -0.161 -25 -66 -45
C7 2.726 0.550 -1.190 -15 -6 20
C8 1.482 -0.182 -1.644 21 -25 -12
C9 0.398 0.616 -2.241 -36 6 -11
O10 -0.418 0.176 -3.018 31 12 18
H11 -3.024 -0.967 -0.071 -1 -13 -11
H12 -2.976 0.563 0.808 23 -12 -5
H13 -2.255 0.443 -0.803 -4 -4 7
H14 -0.539 -1.124 0.073 45 45 -2
H15 -1.867 -0.691 2.790 -4 17 -10
H16 -0.403 -1.633 2.502 -13 8 -8
H17 -1.952 -2.176 1.841 19 17 -2
H18 -0.843 1.607 1.849 1770 -2752 -2336
H19 1.467 1.875 0.983 0 -27 -15
H20 2.100 -0.892 0.329 -2 9 5
H21 2.731 1.621 -1.340 1 12 -5
H22 3.672 0.058 -1.346 -1 0 5
H23 1.581 -1.182 -2.038 -2 16 7
H24 0.364 1.675 -1.927 -5 -13 -5

Bond to hydrogen, length, relaxed length, force on H away from its neighbour:
C1–H11 1.090 1.090 13
C1–H12 1.092 1.092 -22
C1–H13 1.090 1.090 -9
C2–H14 1.092 1.092 -2
C3–H15 1.092 1.092 5
C3–H16 1.091 1.091 -17
C3–H17 1.091 1.091 -24
C4–H18 1.304 1.086 -4020
C5–H19 1.085 1.085 -27
C6–H20 1.083 1.083 -6
C7–H21 1.081 1.081 13
C7–H22 1.078 1.078 -2
C8–H23 1.079 1.079 -18
C9–H24 1.105 1.105 -14

CS(=O)(=O)C[C@@H](C#N)C1CCC1

Energy above the relaxed shape: 7182 meV

atom x y z Fx Fy Fz
C1 1.158 -2.028 -2.773 3492 1535 -646
S2 2.131 -0.849 -1.554 -33420 18606 -12521
O3 2.000 0.480 -2.167 1354 -1552 1352
O4 3.096 -1.499 -1.337 31941 -18967 7681
C5 1.101 -0.824 -0.219 -4492 -655 2593
C6 -0.350 -0.028 -0.214 5773 3654 -1074
C7 -1.271 -0.728 -0.997 -2419 -725 -1194
N8 -2.121 -1.223 -1.623 757 161 467
C9 -0.764 0.411 1.210 -3588 -6958 -5474
C10 -2.023 1.334 1.180 1587 275 704
C11 -1.220 1.878 2.403 -4457 5658 4038
C12 0.017 1.278 1.949 5317 688 2932
H13 1.850 -2.025 -3.739 -1222 -190 2140
H14 0.248 -1.604 -3.082 -1309 239 -50
H15 1.128 -3.003 -2.298 -200 -23 -161
H16 0.740 -1.826 0.134 1146 341 -599
H17 1.668 -0.415 0.570 783 659 1136
H18 0.034 0.992 -0.791 -1480 -2263 1048
H19 -0.925 -0.657 1.674 -182 2216 12
H20 -1.952 2.057 0.309 -446 -1070 982
H21 -2.990 0.893 1.416 71 266 -487
H22 -1.677 1.487 3.404 1004 503 -1790
H23 -1.332 3.200 2.539 718 -3864 -268
H24 0.740 0.685 2.604 -955 1369 -151
H25 0.613 2.003 1.419 227 95 -669

Bond to hydrogen, length, relaxed length, force on H away from its neighbour:
C1–H13 1.188 1.088 -2452
C1–H14 1.050 1.085 1245
C1–H15 1.085 1.087 -44
C5–H16 1.122 1.088 -862
C5–H17 1.054 1.092 1527
C6–H18 1.233 1.093 -2823
C9–H19 1.176 1.092 -1984
C10–H20 1.134 1.090 -1464
C10–H21 1.089 1.087 -276
C11–H22 1.168 1.089 -2096
C11–H23 1.334 1.087 -3918
C12–H24 1.142 1.087 -1402
C12–H25 1.078 1.091 518

C/C=C/CP(C)(C)=O

Energy above the relaxed shape: 760 meV

atom x y z Fx Fy Fz
C1 1.148 -3.187 0.950 -396 -1054 -2147
C2 1.067 -1.936 0.143 57 893 -1102
C3 1.030 -0.681 0.597 -394 -935 2929
C4 0.889 0.574 -0.122 563 487 -1128
P5 -0.636 1.453 0.200 63 1366 491
C6 -0.571 2.888 -0.902 241 658 964
C7 -1.899 0.480 -0.493 -3400 -2984 2923
O8 -0.855 1.807 1.618 136 -106 -46
H9 1.121 -2.968 1.986 -11 -2 984
H10 0.220 -3.770 0.623 1363 266 787
H11 2.084 -3.774 0.674 -1277 606 439
H12 0.971 -2.032 -0.947 282 -268 278
H13 0.953 -0.545 1.704 399 -214 -771
H14 0.978 0.378 -1.181 -115 101 -578
H15 1.694 1.279 0.112 -32 -73 183
H16 -0.426 2.601 -1.930 -75 -26 -395
H17 -1.498 3.473 -0.756 394 -374 -229
H18 0.268 3.533 -0.578 -365 -313 -208
H19 -2.970 0.896 -0.302 2004 -391 -198
H20 -1.827 0.270 -1.510 361 -287 -1746
H21 -1.923 -0.600 0.094 200 2647 -1431

Bond to hydrogen, length, relaxed length, force on H away from its neighbour:
C1–H9 1.059 1.087 962
C1–H10 1.144 1.091 -1467
C1–H11 1.139 1.091 -1468
C2–H12 1.098 1.087 -277
C3–H13 1.118 1.084 -817
C4–H14 1.081 1.092 539
C4–H15 1.095 1.094 -31
C6–H16 1.077 1.090 374
C6–H17 1.106 1.088 -558
C6–H18 1.107 1.088 -520
C7–H19 1.165 1.088 -2015
C7–H20 1.041 1.090 1789
C7–H21 1.229 1.088 -3012

CC(=O)O[C@H]1CC[C@@H](Cl)CC1

Energy above the relaxed shape: 8696 meV

atom x y z Fx Fy Fz
C1 0.624 3.201 2.336 -22170 6028 -4039
C2 0.123 2.556 0.958 -3207 -3375 309
O3 -0.555 2.816 -0.012 2531 1130 2317
O4 0.042 0.946 1.263 4053 8442 8102
C5 -0.195 0.310 0.260 -8764 -7339 -4567
C6 0.810 0.089 -0.694 1577 461 -7136
C7 0.363 -0.919 -1.930 736 1554 1892
C8 -0.049 -2.288 -1.408 5530 3114 356
Cl9 1.511 -3.085 -0.800 -386 -17 -182
C10 -0.949 -2.189 -0.383 -4988 230 6433
C11 -0.621 -1.199 0.807 -6205 4259 -6170
H12 -0.389 2.830 3.095 3790 334 -1922
H13 0.000 4.284 2.069 3444 -2016 1204
H14 1.429 2.906 2.408 14685 -4044 2575
H15 -1.354 0.720 -0.139 2965 -1153 -302
H16 0.912 1.041 -1.361 729 -1183 1533
H17 1.754 -0.329 -0.347 -31 497 437
H18 -0.465 -0.416 -2.453 124 -408 100
H19 1.222 -1.034 -2.606 -365 197 189
H20 -0.248 -2.754 -2.239 -1674 -3480 -3932
H21 -1.232 -3.142 0.174 395 778 -1183
H22 -1.891 -1.733 -0.691 -190 -427 -774
H23 -1.455 -1.031 1.492 -218 -308 -397
H24 0.083 -1.519 1.299 7635 -3273 5156

Bond to hydrogen, length, relaxed length, force on H away from its neighbour:
C1–H12 1.319 1.087 -4111
C1–H13 1.278 1.083 -3641
C1–H14 0.860 1.088 15342
C5–H15 1.293 1.092 -2931
C6–H16 1.167 1.088 -1778
C6–H17 1.089 1.092 -78
C7–H18 1.101 1.095 -327
C7–H19 1.099 1.089 -422
C8–H20 0.973 1.086 5366
C10–H21 1.140 1.089 -1327
C10–H22 1.091 1.096 204
C11–H23 1.092 1.090 -130
C11–H24 0.917 1.092 9775

C=C/C=C(\CC)C(=O)SC

Energy above the relaxed shape: 568 meV

atom x y z Fx Fy Fz
C1 -0.586 0.996 -3.541 1218 -702 1431
C2 0.168 0.662 -2.451 241 690 -1178
C3 -0.397 0.071 -1.243 1561 780 -1159
C4 0.335 -0.225 -0.169 -2338 -238 2150
C5 1.766 -0.035 0.043 604 470 1299
C6 2.087 1.224 0.898 830 822 -3852
C7 -0.434 -0.730 1.105 646 265 -3468
O8 0.189 -1.224 1.983 745 -532 2072
S9 -2.196 -0.780 1.015 4 285 -67
C10 -2.437 -1.582 2.575 -1206 1460 1959
H11 -0.132 1.391 -4.425 68 267 -233
H12 -1.626 0.781 -3.538 -723 -51 -123
H13 1.255 0.916 -2.492 -1022 -395 160
H14 -1.438 -0.080 -1.284 -1132 -263 192
H15 2.241 0.020 -0.899 743 100 -888
H16 2.163 -0.883 0.587 46 -343 -35
H17 1.736 2.119 0.305 213 -758 852
H18 1.634 1.190 1.813 -1198 -57 2330
H19 3.166 1.352 1.010 -126 -190 96
H20 -3.551 -1.610 2.730 1098 -36 -113
H21 -2.044 -2.570 2.615 354 -675 -139
H22 -1.980 -0.964 3.424 -627 -899 -1283

Bond to hydrogen, length, relaxed length, force on H away from its neighbour:
C1–H11 1.069 1.081 320
C1–H12 1.062 1.082 718
C2–H13 1.117 1.083 -1090
C3–H14 1.053 1.085 1150
C5–H15 1.056 1.088 1131
C5–H16 1.083 1.089 268
C6–H17 1.130 1.090 -1114
C6–H18 1.022 1.089 2620
C6–H19 1.092 1.089 -137
C10–H20 1.125 1.087 -1102
C10–H21 1.064 1.085 752
C10–H22 1.145 1.084 -1686

NC[C@@H](F)CC=O

Energy above the relaxed shape: 2269 meV

atom x y z Fx Fy Fz
N1 -0.187 -1.973 -0.003 1473 1573 -7860
C2 -0.890 -0.738 -0.642 -4541 -2548 12852
C3 -0.692 0.500 0.435 3729 -9052 1070
F4 -1.241 0.019 1.659 325 795 -909
C5 0.765 0.724 0.611 1677 1304 1157
C6 1.458 1.467 -0.538 -2084 -1261 243
O7 0.904 1.782 -1.560 -329 211 -306
H8 -0.573 -2.321 0.774 -2369 -1095 3381
H9 -0.251 -2.725 -0.786 271 1534 2143
H10 -0.585 -0.387 -1.433 3461 2515 -8473
H11 -2.022 -0.800 -0.547 1241 -413 -860
H12 -1.153 1.256 0.110 -3891 6013 -2115
H13 0.907 1.408 1.487 13 -452 -419
H14 1.360 -0.188 0.863 -706 529 -350
H15 2.485 1.662 -0.425 1729 348 448

Bond to hydrogen, length, relaxed length, force on H away from its neighbour:
N1–H8 0.935 1.011 4196
N1–H9 1.088 1.009 -2620
C2–H10 0.918 1.088 9417
C2–H11 1.138 1.095 -1284
C3–H12 0.943 1.090 7450
C5–H13 1.120 1.094 -602
C5–H14 1.118 1.092 -886
C6–H15 1.051 1.103 1802

N#C/C(CCCO)=N/O

Energy above the relaxed shape: 521 meV

atom x y z Fx Fy Fz
N1 2.224 -2.616 1.102 56 -37 41
C2 1.394 -2.080 0.501 -54 39 -40
C3 0.324 -1.367 -0.148 3 3 -1
C4 -0.632 -0.600 0.714 7 -19 -4
C5 -0.038 0.739 1.166 -107 69 -1
C6 0.252 1.683 0.011 -692 -649 -982
O7 -0.930 1.909 -0.804 2223 7602 6425
N8 0.348 -1.443 -1.430 -38 23 -39
O9 -0.689 -0.708 -2.002 44 -86 -31
H10 -1.556 -0.438 0.165 17 14 5
H11 -0.861 -1.210 1.587 9 3 7
H12 0.883 0.565 1.726 6 19 7
H13 -0.751 1.214 1.841 15 -22 -1
H14 1.024 1.263 -0.641 77 20 126
H15 0.634 2.625 0.402 -380 122 -245
H16 -1.081 1.256 -1.319 -1184 -7100 -5304
H17 -0.564 -0.876 -2.940 -2 -5 36

Bond to hydrogen, length, relaxed length, force on H away from its neighbour:
C4–H10 1.087 1.087 -15
C4–H11 1.089 1.089 2
C5–H12 1.092 1.092 6
C5–H13 1.091 1.091 -20
C6–H14 1.094 1.094 -28
C6–H15 1.089 1.089 -116
O7–H16 0.845 0.960 8928
O9–H17 0.961 0.961 -35

Clc1ccc([C@@H]2C[C@H]2Cc2ccccc2)cc1

Energy above the relaxed shape: 2147 meV

atom x y z Fx Fy Fz
Cl1 3.658 -3.426 -2.965 765 -977 -388
C2 2.758 -2.116 -2.455 -1976 3046 1056
C3 1.769 -2.261 -1.432 229 -541 -1009
C4 0.897 -1.247 -1.049 1373 1036 -803
C5 1.061 0.073 -1.535 1991 -851 -1407
C6 0.279 1.209 -1.100 -3064 -136 568
C7 0.803 2.549 -0.863 164 1467 916
C8 0.485 1.729 0.380 -8147 3237 -5166
C9 -0.906 1.997 1.071 1103 -1180 1940
C10 -1.524 0.645 1.663 -139 4000 -4784
C11 -2.495 0.019 0.858 2006 2005 1330
C12 -3.007 -1.113 1.295 -1358 -3696 1295
C13 -2.530 -1.717 2.455 366 -375 1570
C14 -1.556 -1.012 3.237 -2491 -4512 338
C15 -1.089 0.151 2.807 2157 1278 1688
C16 2.070 0.277 -2.479 902 -4055 -238
C17 2.893 -0.826 -2.994 -2242 461 2504
H18 1.693 -3.274 -1.080 -373 -107 496
H19 0.145 -1.336 -0.324 -842 -774 960
H20 -0.816 1.185 -1.508 1945 40 1116
H21 0.187 3.453 -1.086 495 -1048 285
H22 1.848 2.728 -0.947 696 98 -532
H23 1.134 1.238 0.872 4750 -3016 3425
H24 -0.707 2.698 1.919 -330 -474 -444
H25 -1.673 2.466 0.456 422 -17 -435
H26 -2.832 0.435 -0.022 -491 1063 -1683
H27 -3.795 -1.643 0.796 -195 5 -489
H28 -2.958 -2.720 2.774 727 1537 -293
H29 -1.234 -1.472 4.156 170 30 144
H30 -0.319 0.659 3.374 -42 185 20
H31 2.261 1.182 -2.933 150 2002 -608
H32 3.604 -0.601 -3.710 1280 267 -1374

Bond to hydrogen, length, relaxed length, force on H away from its neighbour:
C3–H18 1.075 1.080 290
C4–H19 1.048 1.084 1334
C6–H20 1.169 1.083 -2213
C7–H21 1.116 1.080 -1179
C7–H22 1.064 1.080 742
C8–H23 0.951 1.083 6571
C9–H24 1.118 1.092 -693
C9–H25 1.089 1.093 -59
C11–H26 1.030 1.082 2028
C12–H27 1.073 1.081 368
C13–H28 1.136 1.081 -1713
C14–H29 1.077 1.082 161
C15–H30 1.083 1.083 67
C16–H31 1.030 1.082 2054
C17–H32 1.034 1.080 1890